## Computed proton affinities (isolated molecules, 298.15 K, ±2 kJ/mol)

### c1noc2c1NCC2

| ion formed | atom | proton affinity (kJ/mol) |
| --- | --- | --- |
| c1[nH+]oc2c1NCC2 | N | 890 |
| c1noc2c1[NH2+]CC2 | N | 882 |

### COC(=O)CC(N)=S

| ion formed | atom | proton affinity (kJ/mol) |
| --- | --- | --- |
| COC(=O)CC(N)=[SH+] | S | 896 |
| COC(=[OH+])CC(N)=S | O | 876 |
| C[OH+]C(=O)CC(N)=S | O | 735 |

### CP(C)C1=CC1P(C)C

| ion formed | atom | proton affinity (kJ/mol) |
| --- | --- | --- |
| CP(C)C1=CC1[PH+](C)C | P | 991 |
| CP(C)C1C=C1[PH+](C)C | P | 941 |

### CN(C)CC(O)C(O)F

| ion formed | atom | proton affinity (kJ/mol) |
| --- | --- | --- |
| C[NH+](C)CC(O)C(O)F | N | 958 |

### C=C(CN)C1CC1

| ion formed | atom | proton affinity (kJ/mol) |
| --- | --- | --- |
| C=C(C[NH3+])C1CC1 | N | 929 |

### CN(C)CC(=O)C(=O)O

| ion formed | atom | proton affinity (kJ/mol) |
| --- | --- | --- |
| C[NH+](C)CC(=O)C(=O)O | N | 932 |